# Isomers of C9H15NO2 (calculated, isolated molecules, 298.15 K, from a machine-learned potential, ±0.9 kJ/mol)

{"isomer": "C=C[C@@H]1CC[C@@H](C(=O)O)[C@H](N)C1", "enthalpy_above_the_lowest_of_these_kj_per_mol": 1.1}
{"isomer": "C=C[C@@H]1CC[C@@H](C(=O)O)[C@@H](N)C1", "enthalpy_above_the_lowest_of_these_kj_per_mol": 5.6}
{"isomer": "C=C[C@@H]1CC[C@H](C(=O)O)[C@H](N)C1", "enthalpy_above_the_lowest_of_these_kj_per_mol": 0.0}
{"isomer": "C=C[C@@H]1CC[C@H](C(=O)O)[C@@H](N)C1", "enthalpy_above_the_lowest_of_these_kj_per_mol": 7.1}